## Reaction enthalpies from bond strengths, computed (gas phase, 298.15 K, bond dissociation enthalpies in kJ/mol, ±2 kJ/mol)

CSc1cnncn1 + CCl -> C + CSc1cnnc(Cl)n1; broken H-C in CSc1cnncn1 459, C-Cl in CCl 350; formed H-C in C 438, C-Cl in CSc1cnnc(Cl)n1 391; ΔH 809 - 829 = -20 kJ/mol

CCCCCCC[N+](=O)[O-] + ClCl -> Cl + CCCC(Cl)CCC[N+](=O)[O-]; broken H-C in CCCCCCC[N+](=O)[O-] 414, Cl-Cl in ClCl 242; formed H-Cl in Cl 431, C-Cl in CCCC(Cl)CCC[N+](=O)[O-] 362; ΔH 656 - 793 = -137 kJ/mol